Calculated geometry (isolated molecules, Å, at the energy minimum)

CS(=O)(=O)C/C=C\C(N)=O, C5H9NO3S

Rotational constants (GHz): 2.596, 0.646, 0.596

19
CS(=O)(=O)C/C=C\C(N)=O C5H9NO3S
H -1.45 2.09 -2.07
N 3.14 -0.78 0.40
H 3.74 -1.17 -0.31
H -0.81 0.19 2.21
H -2.06 -1.35 0.77
O -3.06 -0.13 -1.45
H -0.75 -1.37 -0.45
C -0.92 1.33 -1.50
O -2.65 1.43 0.44
H -0.20 1.79 -0.83
C -0.34 -0.22 1.33
C 1.00 -0.17 1.27
C 1.82 -0.66 0.12
H 1.54 0.25 2.11
C -1.26 -0.78 0.31
H 3.49 -0.68 1.33
O 1.36 -0.90 -0.98
H -0.43 0.61 -2.15
S -2.15 0.51 -0.55

N#CCSC(=O)CC(N)=O, C5H6N2O2S

Rotational constants (GHz): 2.833, 0.554, 0.500

16
N#CCSC(=O)CC(N)=O C5H6N2O2S
H -2.08 1.02 -2.89
C -1.90 0.75 -1.85
H 1.80 -2.71 1.78
O -0.84 -0.52 0.38
H 1.18 0.97 1.55
C 2.11 -0.87 1.00
N -3.63 1.98 -0.31
C 1.37 0.41 0.63
C -2.87 1.43 -0.99
O 3.30 -0.96 0.83
H -2.00 -0.33 -1.73
H 2.03 1.00 -0.00
N 1.35 -1.84 1.57
C 0.02 0.22 -0.03
S -0.20 1.22 -1.47
H 0.35 -1.78 1.54

CC(=O)N[C@@H]1C[C@@H](CN)CO1, C7H14N2O2

Rotational constants (GHz): 2.339, 0.534, 0.507

25
CC(=O)N[C@@H]1C[C@@H](CN)CO1 C7H14N2O2
C -1.70 2.05 0.93
H 0.76 -0.83 -2.40
C -1.35 -0.10 -0.18
H -1.03 1.80 -1.00
H -0.17 -0.27 1.63
H -0.82 3.92 1.44
H 3.54 -2.88 -0.58
C 0.20 -1.19 -1.55
O -2.13 1.50 1.92
N 2.92 -2.11 -0.80
N -1.21 1.35 -0.12
H 2.21 -1.81 1.21
H 0.01 -2.26 -1.68
H -2.38 -0.36 0.06
H 3.49 -1.27 -0.77
H -2.56 3.98 1.18
C -0.35 -0.81 0.71
H 1.38 0.03 -0.24
C -1.63 3.56 0.81
H -0.73 -1.81 0.96
H 1.33 -2.97 0.22
H -1.45 3.90 -0.21
C 1.85 -2.01 0.20
O -1.06 -0.49 -1.51
C 0.87 -0.93 -0.21